Bond strengths, calculated (gas phase, 298.15 K, some bonds left out, ±0.03 eV)

**C=CCNC(=O)C(O)C[N+](=O)[O-]**

bond: radicals formed; bond dissociation enthalpy (eV)
C-C: vinyl radical ([CH]=C) + [CH2]NC(=O)C(O)C[N+](=O)[O-]; 4.090
C-N: allyl radical ([CH2]C=C) + [NH]C(=O)C(O)C[N+](=O)[O-]; 3.732
C-N: C=CC[NH] + O=[C]C(O)C[N+](=O)[O-]; 4.461
C-C: C=CCN[C]=O + O=[N+]([O-])C[CH]O; 3.691
C-O: C=CCNC(=O)[CH]C[N+](=O)[O-] + hydroxyl radical ([OH]); 4.090
C-C: C=CCNC(=O)[CH]O + [CH2][N+](=O)[O-]; 3.401
C-H: [CH]=CCNC(=O)C(O)C[N+](=O)[O-] + hydrogen atom ([H]); 4.849
C-H: C=[C]CNC(=O)C(O)C[N+](=O)[O-] + hydrogen atom ([H]); 4.733
C-H: C=C[CH]NC(=O)C(O)C[N+](=O)[O-] + hydrogen atom ([H]); 3.478
N-H: C=CC[N]C(=O)C(O)C[N+](=O)[O-] + hydrogen atom ([H]); 4.859
C-H: C=CCNC(=O)[C](O)C[N+](=O)[O-] + hydrogen atom ([H]); 3.736
O-H: C=CCNC(=O)C([O])C[N+](=O)[O-] + hydrogen atom ([H]); 4.677
C-H: C=CCNC(=O)C(O)[CH][N+](=O)[O-] + hydrogen atom ([H]); 4.210

**Cc1ccc(Cc2ccccc2)cc1**

C-C: methyl radical ([CH3]) + [c]1ccc(Cc2ccccc2)cc1; 4.478
C-C: Cc1cc[c]cc1 + benzyl radical ([CH2]c1ccccc1); 3.933
C-C: [CH2]c1ccc(C)cc1 + phenyl radical ([c]1ccccc1); 3.912
C-H: [CH2]c1ccc(Cc2ccccc2)cc1 + hydrogen atom ([H]); 3.869
C-H: Cc1[c]cc(Cc2ccccc2)cc1 + hydrogen atom ([H]); 4.869
C-H: Cc1c[c]c(Cc2ccccc2)cc1 + hydrogen atom ([H]); 4.875
C-H: Cc1ccc([CH]c2ccccc2)cc1 + hydrogen atom ([H]); 3.589
C-H: Cc1ccc(Cc2[c]cccc2)cc1 + hydrogen atom ([H]); 4.880
C-H: Cc1ccc(Cc2c[c]ccc2)cc1 + hydrogen atom ([H]); 4.872
C-H: Cc1ccc(Cc2cc[c]cc2)cc1 + hydrogen atom ([H]); 4.892

**CC(=O)NCC(=O)Nc1cccc(OC(C)=O)c1**

C-C: methyl radical ([CH3]) + CC(=O)Oc1cccc(NC(=O)CN[C]=O)c1; 3.964
C-N: acetyl radical (C[C]=O) + CC(=O)Oc1cccc(NC(=O)C[NH])c1; 4.182
C-N: CC([NH])=O + [CH2]C(=O)Nc1cccc(OC(C)=O)c1; 4.104
C-C: [CH2]NC(C)=O + CC(=O)Oc1cccc(N[C]=O)c1; 3.649
C-N: CC(=O)NC[C]=O + CC(=O)Oc1cccc([NH])c1; 3.814
C-N: CC(=O)NCC([NH])=O + CC(=O)Oc1c[c]ccc1; 4.911
C-O: CC(=O)NCC(=O)Nc1c[c]ccc1 + CC([O])=O; 4.331
C-O: CC(=O)NCC(=O)Nc1cccc([O])c1 + acetyl radical (C[C]=O); 3.302
C-C: CC(=O)NCC(=O)Nc1cccc(O[C]=O)c1 + methyl radical ([CH3]); 4.033
C-H: [CH2]C(=O)NCC(=O)Nc1cccc(OC(C)=O)c1 + hydrogen atom ([H]); 4.278
N-H: CC(=O)[N]CC(=O)Nc1cccc(OC(C)=O)c1 + hydrogen atom ([H]); 4.719
C-H: CC(=O)N[CH]C(=O)Nc1cccc(OC(C)=O)c1 + hydrogen atom ([H]); 3.707
N-H: CC(=O)NCC(=O)[N]c1cccc(OC(C)=O)c1 + hydrogen atom ([H]); 4.280
C-H: CC(=O)NCC(=O)Nc1[c]ccc(OC(C)=O)c1 + hydrogen atom ([H]); 4.947
C-H: CC(=O)NCC(=O)Nc1c[c]cc(OC(C)=O)c1 + hydrogen atom ([H]); 4.896
C-H: CC(=O)NCC(=O)Nc1cc[c]c(OC(C)=O)c1 + hydrogen atom ([H]); 4.957
C-H: [CH2]C(=O)Oc1cccc(NC(=O)CNC(C)=O)c1 + hydrogen atom ([H]); 4.280
C-H: CC(=O)NCC(=O)Nc1[c]c(OC(C)=O)ccc1 + hydrogen atom ([H]); 4.978